Relaxed molecules, computed positions (Å). Atoms in no particular order

20
C8H8N2O2
H -2.026 -0.826 0.407
C -0.483 0.574 0.102
C -0.156 -1.857 0.370
C -0.487 -3.167 0.573
H -2.459 1.445 0.157
O 1.066 3.091 0.555
N -1.139 2.927 -0.177
O 1.194 -1.737 0.230
H -0.338 4.383 -1.927
C 1.715 -2.983 0.348
H 2.783 -3.054 0.262
C -0.959 -0.671 0.292
H 1.327 4.498 -1.491
C 0.218 3.317 -0.281
C 0.737 -3.899 0.559
H -1.482 -3.549 0.718
H 0.577 0.758 0.005
C -1.407 1.692 0.033
N 0.449 4.017 -1.425
H 0.873 -4.958 0.688

Bonds of each atom but hydrogen, with their lengths:
C2: C12 1.346, H17 1.080, C18 1.452
C3: C4 1.366, O8 1.363, C12 1.434
C4: C3 1.366, C15 1.426, H16 1.076
O6: C14 1.212
N7: C14 1.416, C18 1.281
O8: C3 1.363, C10 1.356
C10: O8 1.356, H11 1.074, C15 1.356
C12: H1 1.084, C2 1.346, C3 1.434
C14: O6 1.212, N7 1.416, N19 1.361
C15: C4 1.426, C10 1.356, H20 1.075
C18: C2 1.452, H5 1.088, N7 1.281
N19: H9 1.003, H13 1.003, C14 1.361

Double bonds: C2=C12, O6=C14, N7=C18
Aromatic bonds: C3:C4, C3:O8, C4:C15, O8:C10, C10:C15

N7=C18 Z: C14 and C2 on the same side
C2=C12 E: C18 and C3 on opposite sides

SMILES: NC(=O)/N=C\C=C\c1ccco1

Atoms in the order of the SMILES: N19, C14, O6, N7, C18, C2, C12, C3, C4, C15, C10, O8

---

24
C10H9NO4
N -3.757 0.957 2.325
C -2.086 1.690 0.762
C -2.325 -0.638 1.240
H -0.890 -1.906 -1.064
O 3.223 -0.316 -1.861
C 2.345 -0.649 -0.933
O 2.469 -0.480 0.255
H -3.879 -1.066 2.662
C -1.674 0.378 0.549
C 1.107 -1.332 -1.519
H 4.132 1.231 -0.817
H 5.001 0.557 -2.226
C -3.355 -0.296 2.111
O -0.045 1.021 -1.034
H -1.599 2.499 0.239
C -3.123 1.924 1.653
H 0.165 -1.746 0.357
C 4.403 0.326 -1.354
O 1.128 -1.868 -2.595
H -2.053 -1.676 1.116
C -0.096 -1.313 -0.610
C -0.561 0.116 -0.412
H -3.465 2.933 1.841
H 4.934 -0.347 -0.686

Bonds of each atom but hydrogen, with their lengths:
N1: C13 1.333, C16 1.337
C2: C9 1.392, H15 1.079, C16 1.387
C3: C9 1.391, C13 1.392, H20 1.080
O5: C6 1.320, C18 1.436
C6: O5 1.320, O7 1.206, C10 1.531
O7: C6 1.206
C9: C2 1.392, C3 1.391, C22 1.494
C10: C6 1.531, O19 1.202, C21 1.508
C13: N1 1.333, C3 1.392, H8 1.082
O14: C22 1.213
C16: N1 1.337, C2 1.387, H23 1.082
C18: O5 1.436, H11 1.087, H12 1.082, H24 1.087
O19: C10 1.202
C21: H4 1.090, C10 1.508, H17 1.091, C22 1.516
C22: C9 1.494, O14 1.213, C21 1.516

Double bonds: C6=O7, C10=O19, O14=C22
Aromatic bonds: N1:C13, N1:C16, C2:C9, C2:C16, C3:C9, C3:C13

SMILES: COC(=O)C(=O)CC(=O)c1ccncc1

Atoms in the order of the SMILES: C18, O5, C6, O7, C10, O19, C21, C22, O14, C9, C2, C16, N1, C13, C3

---

33
C13H17NO2
H -2.856 1.432 -2.709
C -1.716 2.291 0.368
C 1.214 -1.669 -1.176
H 2.578 -1.743 1.413
H -2.666 -0.820 -1.701
C -2.405 0.057 -1.126
H 1.466 -2.691 -1.449
C 1.132 -0.603 -2.290
H 0.149 -0.350 -2.679
C 2.405 -0.749 1.004
H 3.237 -0.110 1.300
O -1.136 0.979 2.212
H 0.310 -1.673 -0.568
H 1.798 -0.842 -3.117
H -0.746 -0.127 3.838
O 0.367 -2.251 2.314
C -2.510 1.318 -1.692
H 3.292 -1.110 -0.897
H 2.515 1.107 -1.705
H -2.241 3.426 -1.364
C 0.277 -1.040 2.204
H -1.444 3.147 0.968
H -1.866 -1.102 0.592
H 1.018 0.938 -0.759
C -1.953 -0.107 0.183
H -1.802 -0.941 2.681
H 0.982 0.736 1.575
C -0.927 -0.301 2.780
N 1.200 -0.243 1.632
C 2.314 -0.815 -0.509
C 1.788 0.398 -1.313
C -1.610 1.019 0.927
C -2.164 2.437 -0.936

Bonds of each atom but hydrogen, with their lengths:
C2: H22 1.080, C32 1.393, C33 1.387
C3: H7 1.087, C8 1.544, H13 1.089, C30 1.544
C6: H5 1.081, C17 1.386, C25 1.395
C8: C3 1.544, H9 1.087, H14 1.088, C31 1.545
C10: H4 1.089, H11 1.090, N29 1.450, C30 1.517
O12: C28 1.416, C32 1.370
O16: C21 1.219
C17: H1 1.080, C6 1.386, C33 1.394
C21: O16 1.219, C28 1.526, N29 1.347
C25: C6 1.395, H23 1.079, C32 1.393
C28: O12 1.416, H15 1.087, C21 1.526, H26 1.089
N29: C10 1.450, C21 1.347, H27 1.005
C30: C3 1.544, C10 1.517, H18 1.093, C31 1.547
C31: C8 1.545, H19 1.089, H24 1.092, C30 1.547
C32: C2 1.393, O12 1.370, C25 1.393
C33: C2 1.387, C17 1.394, H20 1.080

Double bond: O16=C21
Aromatic bonds: C2:C32, C2:C33, C6:C17, C6:C25, C17:C33, C25:C32

SMILES: O=C(COc1ccccc1)NCC1CCC1

Atoms in the order of the SMILES: O16, C21, C28, O12, C32, C25, C6, C17, C33, C2, N29, C10, C30, C3, C8, C31

---

15
C4H7NO2S
H 1.138 1.183 -0.690
S -1.160 -1.614 1.135
C -0.413 1.389 -1.741
H 2.539 -0.211 1.742
C 1.570 -0.676 1.598
H -1.384 -0.483 -1.612
H -1.994 0.720 -0.509
H 0.996 -0.594 2.524
N 0.881 -0.019 0.502
O 0.834 1.733 -1.454
H -2.298 -1.530 0.440
O -1.041 1.902 -2.627
C -1.074 0.289 -0.906
H 1.716 -1.735 1.377
C -0.311 -0.357 0.220

Bonds of each atom but hydrogen, with their lengths:
S2: H11 1.336, C15 1.771
C3: O10 1.325, O12 1.201, C13 1.531
C5: H4 1.084, H8 1.093, N9 1.452, H14 1.092
N9: C5 1.452, C15 1.271
O10: H1 0.989, C3 1.325
O12: C3 1.201
C13: C3 1.531, H6 1.091, H7 1.091, C15 1.506
C15: S2 1.771, N9 1.271, C13 1.506

Double bonds: C3=O12, N9=C15

N9=C15 Z: C5 and S2 on the same side

SMILES: C/N=C(\S)CC(=O)O

Atoms in the order of the SMILES: C5, N9, C15, S2, C13, C3, O12, O10